Calculated positions (Å) and forces (eV/Å, ±0.009), distorted molecules. Atoms in the order of the SMILES, hydrogens last

CC/C(=N\C)C1CCC1

Energy above the relaxed shape: 7.662 eV

24
positions, forces
C 0.632 2.622 0.205 -3.440 -1.821 -2.197
C 0.510 1.393 -0.871 4.329 -3.526 6.252
C -0.238 0.218 -0.233 -6.007 0.383 0.540
N -1.586 0.132 -0.291 1.826 1.497 -1.666
C -2.219 1.073 -1.263 14.174 2.758 -0.608
C 0.174 -0.799 0.724 11.953 7.144 -1.322
C -0.318 -1.839 1.423 -8.141 -0.949 2.765
C 0.845 -2.699 1.233 -2.576 -0.595 -3.135
C 1.406 -1.827 0.152 -8.275 0.032 -3.708
H 1.055 2.446 1.185 -0.023 -0.593 -0.224
H -0.412 3.020 0.222 1.076 0.153 0.587
H 1.218 3.176 -0.425 1.621 2.487 -0.662
H 0.354 1.462 -1.871 -1.124 1.270 -2.560
H 1.606 1.000 -0.835 -1.377 0.515 -0.274
H -1.915 0.743 -2.324 0.389 0.396 1.189
H -1.605 2.309 -1.245 -2.831 -3.536 0.137
H -3.097 0.934 -1.396 -11.410 -0.494 -0.073
H 0.997 -0.285 1.543 -1.920 -0.176 -1.825
H -0.749 -1.457 2.385 0.702 -1.024 -0.178
H -1.309 -1.953 0.856 1.001 -1.679 0.526
H 1.341 -2.842 2.060 3.187 -0.482 4.148
H 0.409 -3.588 0.949 0.110 -2.594 -0.889
H 2.355 -1.650 0.025 4.958 1.364 -0.328
H 0.872 -1.975 -1.074 1.793 -0.529 3.503

O=[N+]([O-])Nc1ccc(CO)cc1

Energy above the relaxed shape: 4.994 eV

20
positions, forces
O -4.580 0.122 -0.589 -5.238 -0.938 -3.049
N -3.593 0.486 -0.155 6.472 -0.368 6.003
O -3.355 0.632 1.110 -0.417 0.634 -2.683
N -2.457 0.494 -0.945 0.080 0.266 -1.995
C -1.095 0.377 -0.478 -1.947 -1.125 -1.700
C -0.415 -0.700 -1.061 -10.914 0.581 -4.886
C 0.737 -0.868 -0.726 16.388 -3.445 2.553
C 1.491 -0.039 0.212 -3.917 0.843 -0.324
C 2.853 -0.349 0.594 1.173 7.915 -0.371
O 3.154 -1.562 0.764 7.847 -2.171 -6.869
C 0.780 1.090 0.746 5.461 -4.926 -1.540
C -0.419 1.234 0.318 -9.185 4.198 2.027
H -2.634 0.048 -1.898 0.030 0.898 2.101
H -0.897 -1.315 -1.920 0.633 0.995 1.766
H 1.619 -1.714 -1.248 -3.266 2.209 1.427
H 3.113 0.254 1.548 -0.360 -0.217 -1.358
H 3.473 0.116 -0.262 -0.325 -0.774 1.326
H 2.680 -1.940 1.328 -6.188 -5.042 7.386
H 1.234 1.672 1.427 1.350 2.061 2.242
H -1.198 1.982 0.949 2.324 -1.594 -2.056

CNC(=O)Cc1ccccc1

Energy above the relaxed shape: 2.371 eV

22
positions, forces
C 2.634 -1.067 1.693 -3.947 -1.596 1.403
N 1.563 -0.715 0.781 2.983 0.596 -4.114
C 1.973 -0.451 -0.587 -2.074 -1.193 1.665
O 3.058 -0.709 -1.058 -0.037 0.287 0.725
C 0.810 0.013 -1.488 1.783 -0.220 -1.856
C -0.447 0.321 -0.866 -4.109 -0.098 1.421
C -1.548 -0.681 -0.786 12.187 -1.106 -5.261
C -2.610 -0.412 -0.261 -14.022 1.898 6.112
C -3.000 0.853 0.376 5.826 0.123 -2.500
C -1.928 1.848 0.262 -5.112 -1.441 1.859
C -0.761 1.599 -0.333 1.146 -4.241 -1.671
H 3.280 -0.305 1.937 1.342 1.850 0.428
H 3.157 -1.905 1.323 0.605 -0.838 -0.426
H 2.021 -1.383 2.586 1.305 0.193 -0.404
H 0.657 -0.416 1.033 -0.580 0.331 0.547
H 0.674 -0.740 -2.332 0.381 0.783 1.144
H 1.205 0.931 -1.963 -0.083 -0.410 0.010
H -1.321 -1.639 -1.273 -0.267 0.348 0.338
H -3.502 -1.187 -0.246 1.973 1.320 -0.115
H -3.916 1.119 0.786 -1.450 -0.026 0.632
H -2.143 2.785 0.708 0.039 0.920 0.155
H -0.042 2.291 -0.477 2.114 2.516 -0.094

O=[N+]([O-])c1ccc(C2CCC2)o1

Energy above the relaxed shape: 0.369 eV

21
positions, forces
O -3.827 -1.733 -1.866 0.874 0.888 -0.141
N -2.848 -0.968 -1.830 -0.331 0.833 -1.866
O -2.529 -0.096 -2.689 -0.927 -1.548 1.223
C -1.991 -1.096 -0.745 1.397 0.406 1.531
C -2.049 -1.879 0.373 -0.423 -0.164 -0.094
C -0.909 -1.531 1.174 -0.548 0.199 -1.221
C -0.257 -0.556 0.448 0.678 -0.191 1.221
C 0.986 0.215 0.705 -1.372 0.837 1.951
C 0.912 1.806 0.708 -1.122 -0.395 -0.696
C 2.300 1.807 0.116 0.801 -0.376 -2.104
C 2.050 0.327 -0.324 1.472 -0.685 -1.230
O -0.895 -0.257 -0.681 -1.170 -0.610 -0.938
H -2.864 -2.584 0.545 0.540 0.243 0.090
H -0.631 -1.976 2.108 0.157 0.078 0.119
H 1.379 -0.073 1.693 -0.053 -0.146 -0.416
H 0.168 2.128 -0.060 0.453 -0.130 0.715
H 0.761 2.312 1.652 -0.196 0.034 0.110
H 3.089 1.827 0.831 0.475 0.165 0.747
H 2.566 2.507 -0.717 -0.430 -0.463 0.863
H 1.611 0.264 -1.331 0.178 0.166 0.260
H 2.855 -0.448 -0.254 -0.454 0.858 -0.124